Conformers (computed, gas phase, atoms numbered as in the SMILES, hydrogens last, ±0.1 kcal/mol)

**O/N=C/C1CCCC1**

conformer	shape	energy above the lowest (kcal/mol)
1	H9-O1-N2-C3 180°; N2-C3-C4-C5 -123°	0.00
2	H9-O1-N2-C3 -179°; N2-C3-C4-C5 0°	0.50
3	H9-O1-N2-C3 179°; N2-C3-C4-C5 -112°	1.02
4	H9-O1-N2-C3 179°; N2-C3-C4-C5 -120°	1.15

**C=CC[C@H]1C(=O)N[C@H]1CN**

conformer	shape	energy above the lowest (kcal/mol)
1	C1-C2-C3-C4 124°; C2-C3-C4-C5 -179°; N7-C8-C9-N10 -64°; C8-C9-N10-H21 -72°	0.00
2	C1-C2-C3-C4 3°; C2-C3-C4-C5 172°; N7-C8-C9-N10 -178°; C8-C9-N10-H21 172°	0.55
3	C1-C2-C3-C4 123°; C2-C3-C4-C5 74°; N7-C8-C9-N10 -67°; C8-C9-N10-H21 76°	0.99
4	C1-C2-C3-C4 -113°; C2-C3-C4-C5 -176°; N7-C8-C9-N10 -62°; C8-C9-N10-H21 -167°	1.33
5	C1-C2-C3-C4 -117°; C2-C3-C4-C5 81°; N7-C8-C9-N10 -65°; C8-C9-N10-H21 171°	1.57

**C=CC[C@H]1C(=O)N[C@@H]1CN**

conformer	shape	energy above the lowest (kcal/mol)
1	C1-C2-C3-C4 116°; C2-C3-C4-C5 -171°; N7-C8-C9-N10 -55°; C8-C9-N10-H21 -178°	0.00
2	C1-C2-C3-C4 -117°; C2-C3-C4-C5 -47°; N7-C8-C9-N10 -54°; C8-C9-N10-H21 63°	0.06
3	C1-C2-C3-C4 -116°; C2-C3-C4-C5 -47°; N7-C8-C9-N10 65°; C8-C9-N10-H21 167°	0.30
4	C1-C2-C3-C4 -113°; C2-C3-C4-C5 -171°; N7-C8-C9-N10 -176°; C8-C9-N10-H21 -174°	0.34
5	C1-C2-C3-C4 -117°; C2-C3-C4-C5 -47°; N7-C8-C9-N10 -172°; C8-C9-N10-H21 -71°	0.44

**C=C/C=C/c1ccc(Cl)cc1**

conformer	shape	energy above the lowest (kcal/mol)
1	C1-C2-C3-C4 180°; C3-C4-C5-C6 180°	0.00
2	C1-C2-C3-C4 30°; C3-C4-C5-C6 -166°	3.15